Proton affinities of NCC1NCNC2CCC12 (computed, gas phase, 298.15 K, ±0.5 kcal/mol):

ion formed	atom	proton affinity (kcal/mol)
NCC1[NH2+]CNC2CCC21	N	236.6
NCC1NC[NH2+]C2CCC12	N	232.5
[NH3+]CC1NCNC2CCC12	N	231.5